# Electron affinities of radicals, computed (isolated molecules, 298.15 K, machine-learned potential, ±0.5 kcal/mol)

radical	anion	electron affinity (kcal/mol)
CSCOC(=O)[C](N)F	CSCOC(=O)[C-](N)F	34.0
CSCOC(=O)[C](N)N	CSCOC(=O)[C-](N)N	23.8
CSCOC(=O)C([NH])N	CSCOC(=O)C([NH-])N	42.3
CSCOC(=O)[C](N)S	CSCOC(=O)[C-](N)S	35.0
CSCOC(=O)C(N)[S]	CSCOC(=O)C(N)[S-]	65.3
N#C[C](N)C(=O)OCN	N#C[C-](N)C(=O)OCN	50.0
N#CC([NH])C(=O)OCN	N#CC([NH-])C(=O)OCN	47.2
N#C[C](N)C(=O)OCS	N#C[C-](N)C(=O)OCS	52.3
N#CC([NH])C(=O)OCS	N#CC([NH-])C(=O)OCS	50.1
N#CC(N)C(=O)OC[S]	N#CC(N)C(=O)OC[S-]	65.0
N#C[CH]OC(=O)C(N)F	N#C[CH-]OC(=O)C(N)F	46.4
N#CCOC(=O)[C](N)F	N#CCOC(=O)[C-](N)F	38.7
N#C[CH]OC(=O)C(N)N	N#C[CH-]OC(=O)C(N)N	44.0
N#CCOC(=O)[C](N)N	N#CCOC(=O)[C-](N)N	28.9
N#CCOC(=O)C([NH])N	N#CCOC(=O)C([NH-])N	44.8
N#C[CH]OC(=O)C(N)S	N#C[CH-]OC(=O)C(N)S	45.5
N#CCOC(=O)[C](N)S	N#CCOC(=O)[C-](N)S	40.9
N#CCOC(=O)C(N)[S]	N#CCOC(=O)C(N)[S-]	67.9
N[C](Br)C(=O)OCF	N[C-](Br)C(=O)OCF	40.2
N[C](Br)C(=O)OCO	N[C-](Br)C(=O)OCO	39.8
N[C](Br)C(=O)OCS	N[C-](Br)C(=O)OCS	41.6
NC(Br)C(=O)OC[S]	NC(Br)C(=O)OC[S-]	61.2
[NH]C(C=O)C(=O)OCF	[NH-]C(C=O)C(=O)OCF	45.6
N[C](C=O)C(=O)OCF	N[C-](C=O)C(=O)OCF	51.4